# Calculated tautomeric equilibria (gas phase, 298.15 K, ±0.3 to 0.7 kcal/mol)

tautomer A: tautomer B; ΔH (A to B) (kcal/mol); ΔG (A to B) (kcal/mol); B at equilibrium (%)
O=CCC(CF)CC(F)(F)F: OC=CC(CF)CC(F)(F)F; 8.7; 9.0; <1
O=CCC(CF)CCCO: OC=CC(CF)CCCO; 9.5; 9.5; <1
O=CCC(CF)COc1ccccc1: OC=CC(CF)COc1ccccc1; 7.0; 7.5; <1
O=CCC(CO)Cc1ccc(F)cc1: OC=CC(CO)Cc1ccc(F)cc1; 7.3; 8.0; <1
O=CCC(COC(F)(F)F)c1ccc(F)cc1: OC=CC(COC(F)(F)F)c1ccc(F)cc1; 8.3; 8.3; <1
O=CCC(Cc1ccccc1)CC1CC1: OC=CC(Cc1ccccc1)CC1CC1; 8.2; 8.1; <1
O=CCC(Cc1ccccc1)Cc1ccco1: OC=CC(Cc1ccccc1)Cc1ccco1; 9.6; 9.3; <1
O=CCC(Cl)CC(F)F: OC=CC(Cl)CC(F)F; 8.3; 8.2; <1
O=CCC(Cl)CC=O: OC=CC(Cl)C=CO; 16.0; 16.4; <1
O=CCC(Cl)CC=O: O=CCC(Cl)C=CO; 8.9; 8.5; <1
O=CCC(F)CO: OC=CC(F)CO; 9.4; 9.9; <1
O=CCC(O)CCc1ccccc1: OC=CC(O)CCc1ccccc1; 8.8; 9.2; <1
O=CCC([SiH3])CCc1ccccc1: OC=CC([SiH3])CCc1ccccc1; 6.9; 6.7; <1